# Calculated reaction thermochemistry (gas phase, 298.15 K, ±3 kJ/mol)

reaction,ΔH (kJ/mol)
COCSCC(F)(F)F + hydrogen peroxide (OO) = COCS(=O)CC(F)(F)F + water (O),-191
COCSCC(F)(F)F + methane (C) = CC(F)(F)F + COCSC,0
COCSCC(F)(F)F + chlorine (ClCl) = COC(Cl)SCC(F)(F)F + hydrogen chloride (Cl),-123
COCSCC(F)(F)F + methane (C) = CCSCOC + fluoroform (FC(F)F),32
COCSCC(F)(F)F + chlorine (ClCl) = COCSC(Cl)C(F)(F)F + hydrogen chloride (Cl),-97